Tautomers (calculated, isolated molecules, 298.15 K, ±0.5 kcal/mol)

{"tautomer_a": "C=C(O)CC(C)C=[N+]([O-])O", "tautomer_b": "CC(=O)CC(C)C[N+](=O)[O-]", "delta_h_a_to_b_kcal_per_mol": -24.9, "delta_g_a_to_b_kcal_per_mol": -25.1}
{"tautomer_a": "CC(O)=CC(C)C[N+](=O)[O-]", "tautomer_b": "CC(=O)CC(C)C[N+](=O)[O-]", "delta_h_a_to_b_kcal_per_mol": -9.6, "delta_g_a_to_b_kcal_per_mol": -10.1}
{"tautomer_a": "CC(=O)CC(C)C=[N+]([O-])O", "tautomer_b": "CC(=O)CC(C)C[N+](=O)[O-]", "delta_h_a_to_b_kcal_per_mol": -12.6, "delta_g_a_to_b_kcal_per_mol": -12.1}
{"tautomer_a": "CC(O)=CC(C)C=[N+]([O-])O", "tautomer_b": "CC(=O)CC(C)C[N+](=O)[O-]", "delta_h_a_to_b_kcal_per_mol": -23.9, "delta_g_a_to_b_kcal_per_mol": -24.4}
{"tautomer_a": "C=C(O)NCC(C)CBr", "tautomer_b": "CC(=O)NCC(C)CBr", "delta_h_a_to_b_kcal_per_mol": -26.2, "delta_g_a_to_b_kcal_per_mol": -27.0}
{"tautomer_a": "CC(O)=NCC(C)CBr", "tautomer_b": "CC(=O)NCC(C)CBr", "delta_h_a_to_b_kcal_per_mol": -13.9, "delta_g_a_to_b_kcal_per_mol": -13.8}
{"tautomer_a": "C=C(O)NCC(C)CC(C)(C)C", "tautomer_b": "CC(=O)NCC(C)CC(C)(C)C", "delta_h_a_to_b_kcal_per_mol": -25.0, "delta_g_a_to_b_kcal_per_mol": -25.8}
{"tautomer_a": "CC(O)=NCC(C)CC(C)(C)C", "tautomer_b": "CC(=O)NCC(C)CC(C)(C)C", "delta_h_a_to_b_kcal_per_mol": -14.9, "delta_g_a_to_b_kcal_per_mol": -15.2}